Computed positions (Å), relaxed molecules. Atoms in the order of the SMILES, hydrogens last

**CC(C)(C)[C@@H]1C=CCC[C@H]1C(=O)O**

31
CC(C)(C)[C@@H]1C=CCC[C@H]1C(=O)O
C 0.17 2.13 -0.95
C 0.97 0.85 -0.70
C 2.41 1.27 -0.37
C 0.98 0.02 -1.98
C 0.38 0.05 0.50
C 1.13 -1.24 0.70
C 0.57 -2.45 0.81
C -0.92 -2.65 0.83
C -1.61 -1.36 1.25
C -1.13 -0.18 0.38
C -1.93 1.01 0.83
O -1.65 1.73 1.75
O -3.07 1.15 0.12
H 0.64 2.71 -1.74
H -0.85 1.91 -1.28
H 0.12 2.75 -0.06
H 2.44 1.84 0.56
H 2.80 1.91 -1.16
H 3.08 0.42 -0.28
H 1.41 0.60 -2.80
H 1.58 -0.89 -1.86
H -0.02 -0.27 -2.28
H 0.54 0.68 1.39
H 2.21 -1.17 0.73
H 1.20 -3.32 0.91
H -1.28 -2.97 -0.15
H -1.17 -3.45 1.53
H -2.69 -1.46 1.17
H -1.36 -1.14 2.29
H -1.41 -0.40 -0.65
H -3.55 1.89 0.52

**C[S@@](=O)/C=C\[C@@H]1C[C@H]1C(=O)O**

21
C[S@@](=O)/C=C\[C@@H]1C[C@H]1C(=O)O
C 0.79 3.48 0.37
S -0.53 2.34 0.78
O -1.76 3.15 0.94
C -0.63 1.60 -0.83
C -0.31 0.33 -1.09
C 0.21 -0.65 -0.12
C 1.21 -1.67 -0.57
C -0.21 -2.10 -0.31
C -0.45 -2.87 0.93
O 0.18 -2.75 1.95
O -1.47 -3.73 0.79
H 1.69 2.92 0.13
H 0.95 4.11 1.25
H 0.47 4.09 -0.47
H -1.03 2.26 -1.59
H -0.44 -0.03 -2.10
H 0.28 -0.34 0.91
H 1.53 -1.64 -1.60
H 1.94 -1.98 0.15
H -0.84 -2.34 -1.15
H -1.57 -4.18 1.64

**O=C(O)[C@@H](c1ccccc1)C1CCC1**

28
O=C(O)[C@@H](c1ccccc1)C1CCC1
O 0.10 -1.45 -2.52
C 0.92 -0.89 -1.84
O 2.15 -0.59 -2.29
C 0.71 -0.41 -0.42
C 0.18 1.00 -0.43
C 0.81 1.99 0.32
C 0.29 3.29 0.35
C -0.85 3.60 -0.37
C -1.48 2.62 -1.13
C -0.97 1.33 -1.16
C -0.23 -1.35 0.32
C -0.44 -1.12 1.83
C -0.49 -2.66 2.00
C 0.24 -2.78 0.64
H 2.18 -0.88 -3.21
H 1.68 -0.41 0.08
H 1.70 1.75 0.88
H 0.79 4.05 0.94
H -1.25 4.61 -0.35
H -2.36 2.86 -1.70
H -1.46 0.57 -1.75
H -1.19 -1.38 -0.20
H -1.30 -0.53 2.15
H 0.46 -0.71 2.28
H -0.01 -3.09 2.88
H -1.51 -3.03 1.93
H -0.05 -3.58 -0.03
H 1.33 -2.81 0.79